## Reaction thermochemistry, computed (isolated molecules, 298.15 K, ±0.6 kcal/mol)

reaction	type	ΔH (kcal/mol)
hydrogen cyanide, C#N + CCNS(=O)(=O)CCc1ccccc1 → N#CCNS(=O)(=O)CCc1ccccc1 + methane, C	reverse of the exchange of groups with methane	-5.6
N#CCNS(=O)(=O)CCc1cccc([N+](=O)[O-])c1 + water, O → N#CCNS(=O)(=O)CCc1ccccc1 + nitric acid, O[N+](=O)[O-]	reverse of the nitration of the aromatic ring with nitric acid	28.8
N#CCNS(=O)(=O)CCc1ccc([N+](=O)[O-])cc1 + water, O → N#CCNS(=O)(=O)CCc1ccccc1 + nitric acid, O[N+](=O)[O-]	reverse of the nitration of the aromatic ring with nitric acid	29.4
N#CC(Cl)NS(=O)(=O)CCc1ccccc1 + hydrogen chloride, Cl → N#CCNS(=O)(=O)CCc1ccccc1 + chlorine, ClCl	reverse of the chlorination of a saturated carbon	22.1
hydrogen cyanide, C#N + CCNS(=O)(=O)CN → N#CCNS(=O)(=O)CN + methane, C	reverse of the exchange of groups with methane	-4.3
NCS(=O)(=O)NCC(N)=O → N#CCNS(=O)(=O)CN + water, O	reverse of the addition of water to the C≡N bond	21.9
N#CCNS(=O)(=O)C(N)Cl + hydrogen chloride, Cl → N#CCNS(=O)(=O)CN + chlorine, ClCl	reverse of the chlorination of a saturated carbon	28.2
N#CC(Cl)NS(=O)(=O)CN + hydrogen chloride, Cl → N#CCNS(=O)(=O)CN + chlorine, ClCl	reverse of the chlorination of a saturated carbon	23.7
acetonitrile, CC#N + CNS(=O)(=O)CO → N#CCNS(=O)(=O)CO + methane, C	reverse of the exchange of groups with methane	2.0
NC(=O)CNS(=O)(=O)CO → N#CCNS(=O)(=O)CO + water, O	reverse of the addition of water to the C≡N bond	24.2
N#CC(Cl)NS(=O)(=O)CO + hydrogen chloride, Cl → N#CCNS(=O)(=O)CO + chlorine, ClCl	reverse of the chlorination of a saturated carbon	22.4
hydrogen cyanide, C#N + CCNS(=O)(=O)CO → N#CCNS(=O)(=O)CO + methane, C	reverse of the exchange of groups with methane	-4.2